Computed conformers (isolated molecules, atoms numbered as in the SMILES, hydrogens last, machine-learned potential, ±0.4 kJ/mol)

**NC(=O)[C@H]1C[C@H](NCc2ccncc2)CC[C@H]2CC[C@]2([N+](=O)[O-])C1**

conformer	shape	ΔE (kJ/mol)
1	H25-N1-C2-O3 -7°; N1-C2-C4-C5 56°; C5-C6-N7-C8 82°; C6-N7-C8-C9 174°; N7-C8-C9-C10 -85°; hydrogen bond N1-H···N7 2.08 Å	0.00
2	H25-N1-C2-O3 -170°; N1-C2-C4-C5 -49°; C5-C6-N7-C8 75°; C6-N7-C8-C9 -96°; N7-C8-C9-C10 -46°	9.77
3	H25-N1-C2-O3 163°; N1-C2-C4-C5 154°; C5-C6-N7-C8 68°; C6-N7-C8-C9 55°; N7-C8-C9-C10 -106°	10.33
4	H25-N1-C2-O3 9°; N1-C2-C4-C5 155°; C5-C6-N7-C8 70°; C6-N7-C8-C9 56°; N7-C8-C9-C10 -106°	10.42
5	H25-N1-C2-O3 -6°; N1-C2-C4-C5 -87°; C5-C6-N7-C8 66°; C6-N7-C8-C9 71°; N7-C8-C9-C10 35°	11.33

**NC(=O)[C@H]1C[C@H](NCc2ccncc2)CC[C@@H]2CC[C@]2([N+](=O)[O-])C1**

conformer	shape	ΔE (kJ/mol)
1	H25-N1-C2-O3 164°; N1-C2-C4-C5 10°; C5-C6-N7-C8 173°; C6-N7-C8-C9 -172°; N7-C8-C9-C10 -116°; hydrogen bond N1-H···N7 2.08 Å	0.00
2	H25-N1-C2-O3 12°; N1-C2-C4-C5 -19°; C5-C6-N7-C8 167°; C6-N7-C8-C9 -172°; N7-C8-C9-C10 142°	6.04
3	H25-N1-C2-O3 12°; N1-C2-C4-C5 147°; C5-C6-N7-C8 58°; C6-N7-C8-C9 -99°; N7-C8-C9-C10 -51°	15.10
4	H25-N1-C2-O3 -160°; N1-C2-C4-C5 -151°; C5-C6-N7-C8 169°; C6-N7-C8-C9 -52°; N7-C8-C9-C10 124°; hydrogen bond N1-H···O23 2.20 Å	15.29
5	H25-N1-C2-O3 -12°; N1-C2-C4-C5 -175°; C5-C6-N7-C8 -73°; C6-N7-C8-C9 62°; N7-C8-C9-C10 66°	16.23

**NC(=O)[C@H]1C[C@H](NCc2ccncc2)CC[C@@H]2CC[C@@]2([N+](=O)[O-])C1**

conformer	shape	ΔE (kJ/mol)
1	H25-N1-C2-O3 -172°; N1-C2-C4-C5 68°; C5-C6-N7-C8 85°; C6-N7-C8-C9 177°; N7-C8-C9-C10 -82°	0.00
2	H25-N1-C2-O3 0°; N1-C2-C4-C5 161°; C5-C6-N7-C8 167°; C6-N7-C8-C9 -168°; N7-C8-C9-C10 -35°	5.98
3	H25-N1-C2-O3 1°; N1-C2-C4-C5 165°; C5-C6-N7-C8 55°; C6-N7-C8-C9 172°; N7-C8-C9-C10 -39°	6.32
4	H25-N1-C2-O3 -172°; N1-C2-C4-C5 161°; C5-C6-N7-C8 -51°; C6-N7-C8-C9 -80°; N7-C8-C9-C10 -46°	11.93
5	H25-N1-C2-O3 9°; N1-C2-C4-C5 77°; C5-C6-N7-C8 158°; C6-N7-C8-C9 -70°; N7-C8-C9-C10 128°; hydrogen bond N7-H···O22 2.15 Å	13.27

**CP(C)(=O)CS**

conformer	shape	ΔE (kJ/mol)
1	C1-P2-C5-S6 -72°; P2-C5-S6-H15 -42°	0.00
2	C1-P2-C5-S6 56°; P2-C5-S6-H15 73°	4.68
3	C1-P2-C5-S6 -55°; P2-C5-S6-H15 180°	7.64
4	C1-P2-C5-S6 170°; P2-C5-S6-H15 -77°	13.06
5	C1-P2-C5-S6 73°; P2-C5-S6-H15 -155°	13.44

**C[Si@](C[N+](=O)[O-])(c1ncns1)[C@H](NCc1ccccc1)[N+](=O)[O-]**

conformer	shape	ΔE (kJ/mol)
1	C1-Si2-C3-N4 51°; Si2-C3-N4-O5 -145°; C1-Si2-C7-N8 -177°; C1-Si2-C12-N13 -171°; Si2-C12-N13-C14 171°	0.00
2	C1-Si2-C3-N4 45°; Si2-C3-N4-O5 -152°; C1-Si2-C7-N8 174°; C1-Si2-C12-N13 36°; Si2-C12-N13-C14 156°	0.49
3	C1-Si2-C3-N4 -170°; Si2-C3-N4-O5 -70°; C1-Si2-C7-N8 55°; C1-Si2-C12-N13 86°; Si2-C12-N13-C14 -62°	1.96
4	C1-Si2-C3-N4 43°; Si2-C3-N4-O5 70°; C1-Si2-C7-N8 97°; C1-Si2-C12-N13 169°; Si2-C12-N13-C14 165°	4.94
5	C1-Si2-C3-N4 -68°; Si2-C3-N4-O5 -134°; C1-Si2-C7-N8 98°; C1-Si2-C12-N13 60°; Si2-C12-N13-C14 166°	6.10

**O/C(=C/Br)CBr**

conformer	shape	ΔE (kJ/mol)
1	H7-O1-C2-C3 150°; O1-C2-C5-Br6 57°	0.00
2	H7-O1-C2-C3 -5°; O1-C2-C5-Br6 -79°	3.63